# Tautomeric equilibria, calculated (gas phase, 298.15 K, machine-learned potential, ±0.02 eV)

tautomer A,tautomer B,ΔH (A to B) (eV),ΔG (A to B) (eV)
COCC1CCC(Br)C1=O,COCC1=C(O)C(Br)CC1,0.255,0.239
COCC1CCC(Br)C1=O,COCC1CCC(Br)=C1O,0.369,0.368